# Conformers, calculated (gas phase, atoms numbered as in the SMILES, hydrogens last, ±0.4 kJ/mol)

## O=C(Cc1ccccc1)C[C@@H](O)[N+](=O)[O-]

| conformer | shape | relative energy (kJ/mol) |
| --- | --- | --- |
| 1 | O1-C2-C3-C4 -114°; C2-C3-C4-C5 -119°; O1-C2-C10-C11 36°; C2-C10-C11-O12 -54°; C10-C11-O12-H26 42°; hydrogen bond O12-H···O1 1.90 Å | 0.0 |
| 2 | O1-C2-C3-C4 123°; C2-C3-C4-C5 112°; O1-C2-C10-C11 56°; C2-C10-C11-O12 -54°; C10-C11-O12-H26 33°; hydrogen bond O12-H···O1 1.92 Å | 3.5 |
| 3 | O1-C2-C3-C4 121°; C2-C3-C4-C5 108°; O1-C2-C10-C11 20°; C2-C10-C11-O12 -57°; C10-C11-O12-H26 53°; hydrogen bond O12-H···O1 1.98 Å | 3.5 |
| 4 | O1-C2-C3-C4 119°; C2-C3-C4-C5 111°; O1-C2-C10-C11 46°; C2-C10-C11-O12 -52°; C10-C11-O12-H26 32°; hydrogen bond O12-H···O1 1.84 Å | 4.6 |

## C/N=C(\CCC(C)=O)C(N)=O

| conformer | shape | relative energy (kJ/mol) |
| --- | --- | --- |
| 1 | N2-C3-C4-C5 120°; C3-C4-C5-C6 -67°; C4-C5-C6-C7 170°; N2-C3-C9-N10 -9°; C3-C9-N10-H22 8° | 0.0 |
| 2 | N2-C3-C4-C5 101°; C3-C4-C5-C6 -177°; C4-C5-C6-C7 -174°; N2-C3-C9-N10 4°; C3-C9-N10-H22 -179° | 4.6 |
| 3 | N2-C3-C4-C5 81°; C3-C4-C5-C6 57°; C4-C5-C6-C7 84°; N2-C3-C9-N10 1°; C3-C9-N10-H22 -6° | 6.8 |
| 4 | N2-C3-C4-C5 97°; C3-C4-C5-C6 175°; C4-C5-C6-C7 -91°; N2-C3-C9-N10 2°; C3-C9-N10-H22 -179° | 7.3 |

## C=C[C@@H]1SCc2ncc(C(=C)NC)nc2N1CC

| conformer | shape | relative energy (kJ/mol) |
| --- | --- | --- |
| 1 | C1-C2-C3-S4 117°; C8-C9-C10-C11 -23°; C9-C10-N12-C13 166°; C15-N16-C17-C18 83° | 0.0 |
| 2 | C1-C2-C3-S4 116°; C8-C9-C10-C11 -19°; C9-C10-N12-C13 166°; C15-N16-C17-C18 -86° | 3.2 |
| 3 | C1-C2-C3-S4 117°; C8-C9-C10-C11 158°; C9-C10-N12-C13 -174°; C15-N16-C17-C18 83° | 8.3 |
| 4 | C1-C2-C3-S4 117°; C8-C9-C10-C11 -156°; C9-C10-N12-C13 175°; C15-N16-C17-C18 83° | 8.5 |